## Computed bonds broken and formed (gas phase, 298.15 K, bond dissociation enthalpies in kcal/mol, ±0.4 kcal/mol)

OCC(S)Br + hydrogen ([H][H]) -> SCBr + methanol (CO): ΔH -2.7 kcal/mol
  broken: C-C in OCC(S)Br 83.0, H-H in hydrogen ([H][H]) 104.1
  formed: C-H in SCBr 93.8, C-H in methanol (CO) 96.0

CC(=O)NNC(=O)O + hydrogen fluoride (F) -> O=C(O)NF + acetamide (CC(N)=O): ΔH 36.1 kcal/mol
  broken: N-N in CC(=O)NNC(=O)O 81.3, F-H in hydrogen fluoride (F) 136.3
  formed: N-F in O=C(O)NF 69.9, N-H in acetamide (CC(N)=O) 111.6